Bond lengths and angles, calculated (isolated molecules, atoms numbered as in the SMILES, hydrogens last):

CO[C@@H]1CCCCN(C[C@@H](Cc2nnon2)Oc2cnsn2)C1

bond	length (Å)
C1-O2	1.409
O2-C3	1.424
C3-C4	1.532
C4-C5	1.527
C5-C6	1.523
C6-C7	1.521
C7-N8	1.471
N8-C9	1.454
C9-C10	1.524
C10-C11	1.524
C11-C12	1.484
C12:N13	1.384
N13:N14	1.253
N14:O15	1.390
O15:N16	1.358
C10-O17	1.439
O17-C18	1.338
C18:C19	1.428
C19:N20	1.314
N20:S21	1.632
S21:N22	1.638
N8-C23	1.459
C23-C3	1.526
N16:C12	1.297
N22:C18	1.312

angle	value (degrees)
C1-O2-C3	112.7
O2-C3-C4	112.3
O2-C3-C23	107.4
C4-C3-C23	115.3
C3-C4-C5	114.4
C4-C5-C6	115.3
C5-C6-C7	114.5
C6-C7-N8	111.3
C7-N8-C9	111.6
C7-N8-C23	113.9
C9-N8-C23	109.5
N8-C9-C10	110.7
C9-C10-C11	113.8
C9-C10-O17	109.9

CO[C@@H]1CCCCN1CS[C@@H]1C[C@H](NC(C)=O)Cc2[nH]nnc2O1

bond	length (Å)
C1-O2	1.413
O2-C3	1.409
C3-C4	1.523
C4-C5	1.525
C5-C6	1.525
C6-C7	1.526
C7-N8	1.460
N8-C9	1.413
C9-S10	1.875
S10-C11	1.789
C11-C12	1.526
C12-C13	1.532
C13-N14	1.452
N14-C15	1.359
C15-C16	1.507
C15=O17	1.221
C13-C18	1.538
C18-C19	1.489
C19:N20	1.353
N20:N21	1.341
N21:N22	1.307
N22:C23	1.350
C23-O24	1.357
N8-C3	1.450
O24-C11	1.444
C23:C19	1.374

angle	value (degrees)
C1-O2-C3	113.1
O2-C3-C4	106.3
O2-C3-N8	110.3
C4-C3-N8	113.7
C3-C4-C5	111.2
C4-C5-C6	110.1
C5-C6-C7	109.8
C6-C7-N8	113.5
C7-N8-C9	117.9
C7-N8-C3	114.6
C9-N8-C3	117.4
N8-C9-S10	115.8
C9-S10-C11	96.8
S10-C11-C12	109.5

CO[C@@H]1CCCCNCC1

bond	length (Å)
C1-O2	1.407
O2-C3	1.428
C3-C4	1.528
C4-C5	1.536
C5-C6	1.528
C6-C7	1.526
C7-N8	1.466
N8-C9	1.460
C9-C10	1.519
C10-C3	1.519

angle	value (degrees)
C1-O2-C3	113.7
O2-C3-C4	110.5
O2-C3-C10	104.3
C4-C3-C10	115.5
C3-C4-C5	114.7
C4-C5-C6	114.5
C5-C6-C7	117.2
C6-C7-N8	112.8
C7-N8-C9	115.0
N8-C9-C10	113.7
C9-C10-C3	116.8

CO[C@@H]1CCCCNN1

bond	length (Å)
C1-O2	1.415
O2-C3	1.403
C3-C4	1.517
C4-C5	1.527
C5-C6	1.528
C6-C7	1.529
C7-N8	1.459
N8-N9	1.422
N9-C3	1.461

angle	value (degrees)
C1-O2-C3	113.1
O2-C3-C4	106.3
O2-C3-N9	109.1
C4-C3-N9	115.8
C3-C4-C5	114.9
C4-C5-C6	112.9
C5-C6-C7	114.9
C6-C7-N8	112.6
C7-N8-N9	115.0
N8-N9-C3	109.8

CO[C@@H]1CCCN(C(C)(C)Nc2ncnc(Cl)n2)C1

bond	length (Å)
C1-O2	1.411
O2-C3	1.414
C3-C4	1.513
C4-C5	1.523
C5-C6	1.522
C6-N7	1.460
N7-C8	1.474
C8-C9	1.529
C8-C10	1.525
C8-N11	1.472
N11-C12	1.340
C12:N13	1.344
N13:C14	1.325
C14:N15	1.333
N15:C16	1.331
C16-Cl17	1.723
C16:N18	1.310
N7-C19	1.463
C19-C3	1.524
N18:C12	1.355

angle	value (degrees)
C1-O2-C3	113.4
O2-C3-C4	107.8
O2-C3-C19	111.1
C4-C3-C19	109.5
C3-C4-C5	110.1
C4-C5-C6	111.7
C5-C6-N7	109.7
C6-N7-C8	115.7
C6-N7-C19	109.4
C8-N7-C19	112.9
N7-C8-C9	113.1
N7-C8-C10	111.1
N7-C8-N11	102.2
C9-C8-C10	109.9

CO[C@@H]1CCCN1COc1nnsn1

bond	length (Å)
C1-O2	1.410
O2-C3	1.410
C3-C4	1.518
C4-C5	1.528
C5-C6	1.523
C6-N7	1.472
N7-C8	1.398
C8-O9	1.477
O9-C10	1.318
C10:N11	1.378
N11:N12	1.288
N12:S13	1.659
S13:N14	1.624
N7-C3	1.459
N14:C10	1.317

angle	value (degrees)
C1-O2-C3	112.6
O2-C3-C4	107.4
O2-C3-N7	112.2
C4-C3-N7	104.8
C3-C4-C5	102.2
C4-C5-C6	102.0
C5-C6-N7	103.8
C6-N7-C8	116.5
C6-N7-C3	110.2
C8-N7-C3	117.5
N7-C8-O9	109.7
C8-O9-C10	115.3
O9-C10-N11	117.4
O9-C10-N14	124.8